**Bond lengths and angles, calculated (gas phase, atoms numbered as in the SMILES, hydrogens last)**

**C#CC[C@@H](O)C[SiH3]**

bond: length (Å)
C1#C2: 1.206
C2-C3: 1.461
C3-C4: 1.531
C4-O5: 1.419
C4-C6: 1.517
C6-Si7: 1.879

angle: value (degrees)
C1-C2-C3: 176.0
C2-C3-C4: 111.0
C3-C4-O5: 110.6
C3-C4-C6: 112.3
O5-C4-C6: 106.9
C4-C6-Si7: 112.4

**C#CC[C@@H](O)Cc1ccc(C)cc1**

bond: length (Å)
C1#C2: 1.206
C2-C3: 1.462
C3-C4: 1.533
C4-O5: 1.415
C4-C6: 1.529
C6-C7: 1.503
C7:C8: 1.394
C8:C9: 1.390
C9:C10: 1.394
C10-C11: 1.503
C10:C12: 1.395
C12:C13: 1.390
C13:C7: 1.395

angle: value (degrees)
C1-C2-C3: 176.7
C2-C3-C4: 111.3
C3-C4-O5: 110.7
C3-C4-C6: 113.0
O5-C4-C6: 110.8
C4-C6-C7: 112.8
C6-C7-C8: 121.1
C6-C7-C13: 120.8
C8-C7-C13: 118.1
C7-C8-C9: 120.9
C8-C9-C10: 121.0
C9-C10-C11: 121.0
C9-C10-C12: 118.0
C11-C10-C12: 121.0